Calculated positions (Å), a relaxed molecule. Atoms in the order of the SMILES, hydrogens last

## C=C(C)CC=C=CC(=O)O

Bonds of each atom but hydrogen, with their lengths:
C1: C2 1.34, H11 1.09, H12 1.09
C2: C1 1.34, C3 1.50, C4 1.50
C3: C2 1.50, H13 1.10, H14 1.09, H15 1.08
C4: C2 1.50, C5 1.51, H16 1.09, H17 1.09
C5: C4 1.51, C6 1.30, H18 1.09
C6: C5 1.30, C7 1.31
C7: C6 1.31, C8 1.48, H19 1.07
C8: C7 1.48, O9 1.21, O10 1.35
O9: C8 1.21
O10: C8 1.35, H20 0.96

Double bonds: C1=C2, C5=C6, C6=C7, C8=O9

{"atoms": ["C", "C", "C", "C", "C", "C", "C", "C", "O", "O", "H", "H", "H", "H", "H", "H", "H", "H", "H", "H"],
 "positions": [[2.42, 0.54, 0.56], [1.32, 0.96, -0.07], [1.0, 0.56, -1.48], [0.34, 1.86, 0.62], [-0.97, 1.19, 0.97], [-1.16, -0.1, 0.95], [-1.34, -1.4, 0.89], [-1.81, -2.02, -0.37], [-2.01, -1.46, -1.42], [-1.97, -3.35, -0.21], [2.64, 0.84, 1.58], [3.13, -0.12, 0.07], [0.95, 1.45, -2.12], [0.03, 0.07, -1.54], [1.75, -0.11, -1.88], [0.78, 2.27, 1.53], [0.11, 2.71, -0.03], [-1.8, 1.83, 1.27], [-1.16, -2.04, 1.73], [-2.26, -3.69, -1.06]]}